Computed enthalpies of isomers (isolated molecules, 298.15 K)

**C8H10O (±0.8 kJ/mol)**

isomer	ΔH relative to the lowest isomer listed (kJ/mol)
C=CC(=C)/C=C\[C@H]1CO1	1.0
C=CC(=C)/C=C/[C@H]1CO1	0.0

**C6H8F3NO (±0.9 kJ/mol)**

isomer	ΔH relative to the lowest isomer listed (kJ/mol)
CC(=O)NC/C=C/C(F)(F)F	0.0
CC(=O)NC/C=C\C(F)(F)F	8.1

**C15H25NO3S2 (±1.3 kJ/mol)**

isomer	ΔH relative to the lowest isomer listed (kJ/mol)
CCO[C@H]1S[C@H](N(C)C2(C=O)CCOCC2)[C@@H]2SCC[C@H]21	26.5
CCO[C@H]1S[C@@H](N(C)C2(C=O)CCOCC2)[C@H]2SCC[C@H]21	44.0
CCO[C@H]1S[C@H](N(C)C2(C=O)CCOCC2)[C@@H]2SCC[C@@H]21	13.8
CCO[C@H]1S[C@H](N(C)C2(C=O)CCOCC2)[C@H]2SCC[C@H]21	0.0

**C10H9N7S (±3 kJ/mol)**

isomer	ΔH relative to the lowest isomer listed (kJ/mol)
Cc1ccnnc1CNc1cc2nnsc2nn1	0.0
C(#CNc1nnn[nH]1)CSc1cnc2c(n1)CC2	160.1